Bond dissociation enthalpy by substituent, calculated (gas phase, 298.15 K, machine-learned potential, ±1.8 kJ/mol)

{"substituent": "ethyl", "molecule": "CCc1cccc(F)n1", "product": "CCc1c[c]cc(F)n1 + [H]", "bond_dissociation_enthalpy_kj_per_mol": 471.5}
{"substituent": "H", "molecule": "2-fluoropyridine, Fc1ccccn1", "product": "Fc1c[c]ccn1 + [H]", "bond_dissociation_enthalpy_kj_per_mol": 472.3}
{"substituent": "mercapto", "molecule": "Fc1cccc(S)n1", "product": "Fc1c[c]cc(S)n1 + [H]", "bond_dissociation_enthalpy_kj_per_mol": 472.9}
{"substituent": "acetamido", "molecule": "CC(=O)Nc1cccc(F)n1", "product": "CC(=O)Nc1c[c]cc(F)n1 + [H]", "bond_dissociation_enthalpy_kj_per_mol": 473.3}
{"substituent": "bromo", "molecule": "Fc1cccc(Br)n1", "product": "Fc1c[c]cc(Br)n1 + [H]", "bond_dissociation_enthalpy_kj_per_mol": 473.6}
{"substituent": "methoxycarbonyl", "molecule": "COC(=O)c1cccc(F)n1", "product": "COC(=O)c1c[c]cc(F)n1 + [H]", "bond_dissociation_enthalpy_kj_per_mol": 473.9}
{"substituent": "chloro", "molecule": "Fc1cccc(Cl)n1", "product": "Fc1c[c]cc(Cl)n1 + [H]", "bond_dissociation_enthalpy_kj_per_mol": 474.3}
{"substituent": "acetoxy", "molecule": "CC(=O)Oc1cccc(F)n1", "product": "CC(=O)Oc1c[c]cc(F)n1 + [H]", "bond_dissociation_enthalpy_kj_per_mol": 475.1}

{"substituent": "bromo", "molecule": "O=S(=O)(O)OCCBr", "product": "O=S(=O)(O)O[CH]CBr + [H]", "bond_dissociation_enthalpy_kj_per_mol": 403.3}
{"substituent": "acetamido", "molecule": "CC(=O)NCCOS(=O)(=O)O", "product": "CC(=O)NC[CH]OS(=O)(=O)O + [H]", "bond_dissociation_enthalpy_kj_per_mol": 404.1}
{"substituent": "tert-butyl", "molecule": "CC(C)(C)CCOS(=O)(=O)O", "product": "CC(C)(C)C[CH]OS(=O)(=O)O + [H]", "bond_dissociation_enthalpy_kj_per_mol": 412.9}
{"substituent": "trifluoromethyl", "molecule": "O=S(=O)(O)OCCC(F)(F)F", "product": "O=S(=O)(O)O[CH]CC(F)(F)F + [H]", "bond_dissociation_enthalpy_kj_per_mol": 416.4}
{"substituent": "H", "molecule": "CCOS(=O)(=O)O", "product": "C[CH]OS(=O)(=O)O + [H]", "bond_dissociation_enthalpy_kj_per_mol": 417.0}
{"substituent": "methoxy", "molecule": "COCCOS(=O)(=O)O", "product": "COC[CH]OS(=O)(=O)O + [H]", "bond_dissociation_enthalpy_kj_per_mol": 421.5}
{"substituent": "acetoxy", "molecule": "CC(=O)OCCOS(=O)(=O)O", "product": "CC(=O)OC[CH]OS(=O)(=O)O + [H]", "bond_dissociation_enthalpy_kj_per_mol": 422.0}
{"substituent": "cyano", "molecule": "N#CCCOS(=O)(=O)O", "product": "N#CC[CH]OS(=O)(=O)O + [H]", "bond_dissociation_enthalpy_kj_per_mol": 422.0}

{"substituent": "bromo", "molecule": "O=CN(CBr)COC(F)(F)F", "product": "[CH]=O + FC(F)(F)OC[N]CBr", "bond_dissociation_enthalpy_kj_per_mol": 395.3}
{"substituent": "methyl", "molecule": "CCN(C=O)COC(F)(F)F", "product": "CC[N]COC(F)(F)F + [CH]=O", "bond_dissociation_enthalpy_kj_per_mol": 395.7}
{"substituent": "cyclobutyl", "molecule": "O=CN(COC(F)(F)F)CC1CCC1", "product": "[CH]=O + FC(F)(F)OC[N]CC1CCC1", "bond_dissociation_enthalpy_kj_per_mol": 395.8}
{"substituent": "H", "molecule": "CN(C=O)COC(F)(F)F", "product": "C[N]COC(F)(F)F + [CH]=O", "bond_dissociation_enthalpy_kj_per_mol": 397.0}
{"substituent": "hydroxy", "molecule": "O=CN(CO)COC(F)(F)F", "product": "[CH]=O + OC[N]COC(F)(F)F", "bond_dissociation_enthalpy_kj_per_mol": 403.3}
{"substituent": "nitro", "molecule": "O=CN(COC(F)(F)F)C[N+](=O)[O-]", "product": "[CH]=O + O=[N+]([O-])C[N]COC(F)(F)F", "bond_dissociation_enthalpy_kj_per_mol": 405.9}
{"substituent": "methoxycarbonyl", "molecule": "COC(=O)CN(C=O)COC(F)(F)F", "product": "COC(=O)C[N]COC(F)(F)F + [CH]=O", "bond_dissociation_enthalpy_kj_per_mol": 407.3}